Molecules in contact, computed (gas phase, best geometry found, against the relaxed molecules far apart, machine-learned potential, ±0.4 kJ/mol):

pair: binding energy (kJ/mol); closest contact
N=C(N)CCN with dimethyl ether, COC: 22; H···O 2.09 Å